## Geometry, calculated (gas phase, Å, at the energy minimum)

### C[C@@H](O)[C@@H]1CS[C@H]2O[C@H]([C@@](CCl)(C(=O)O)c3cncc(Cl)c3)[C@@H]12, C15H17Cl2NO4S

Rotational constants (GHz): 0.236, 0.170, 0.135

40
C[C@@H](O)[C@@H]1CS[C@H]2O[C@H]([C@@](CCl)(C(=O)O)c3cncc(Cl)c3)[C@@H]12
H 1.127 0.598 -3.079
C 0.152 0.371 0.671
C -1.802 -0.742 -2.048
O -1.256 2.260 2.218
H 1.697 1.241 3.578
C 0.255 0.315 2.188
Cl 2.750 -3.021 -1.217
H -2.917 1.465 -4.165
H 2.421 0.203 2.353
H 2.303 -1.087 -2.450
C -0.958 1.009 2.825
C 1.682 -1.914 -2.122
H -1.821 0.383 2.591
O -0.498 -3.523 -1.509
H -1.799 1.515 4.730
C -0.855 1.147 4.334
C -0.203 -2.565 -0.618
H -0.880 0.367 0.328
C 1.620 0.916 2.544
C -0.839 1.131 -3.728
C 1.016 1.517 0.105
N -2.677 -0.030 -2.759
C 0.533 -1.393 -1.251
H -0.949 -4.227 -1.024
O -0.504 -2.628 0.545
H 0.563 2.248 -0.561
C 0.072 0.393 -2.989
S 1.846 2.358 1.457
H 1.732 -1.179 0.519
H -2.238 -1.474 -1.381
H -0.450 2.788 2.217
Cl -0.288 2.352 -4.816
H 1.299 -2.466 -2.974
H 0.235 -0.730 2.511
C -2.201 0.893 -3.591
H -0.078 1.861 4.609
O 1.850 0.581 -0.618
H -0.627 0.189 4.802
C -0.417 -0.583 -2.121
C 1.103 -0.543 -0.106

### C[C@@H](O)[C@@H]1CS[C@H]2O[C@H]([C@](CCl)(C(=O)O)c3cncc(Cl)c3)[C@H]12, C15H17Cl2NO4S

Rotational constants (GHz): 0.294, 0.175, 0.134

40
C[C@@H](O)[C@@H]1CS[C@H]2O[C@H]([C@](CCl)(C(=O)O)c3cncc(Cl)c3)[C@H]12
H -1.214 -1.240 -3.304
H 0.964 3.083 1.937
C 0.619 -0.102 -1.683
C 2.181 2.051 -2.352
H 1.053 0.879 0.819
N 0.869 2.235 -2.235
C -0.770 -1.968 -2.630
O -0.130 -3.482 -0.525
H -1.068 -1.645 1.641
O 1.203 -1.962 0.407
H 2.785 2.911 -2.607
C 0.118 1.179 -1.914
H -2.229 -0.311 -1.526
H -1.192 0.848 3.651
H 0.578 2.296 3.477
C -0.315 -1.254 -1.348
C -1.622 -0.707 -0.711
O -2.384 -1.702 0.027
O 0.765 -0.188 2.559
H 2.458 -1.245 -1.664
H -1.103 2.179 1.125
H 1.103 -0.871 1.972
C 1.993 -0.285 -1.823
H -2.507 1.806 2.941
Cl 4.480 0.637 -2.337
C -1.668 0.184 0.562
H -1.489 -2.747 -2.393
C 1.087 2.170 2.521
C 2.772 0.808 -2.160
C -1.836 0.965 2.785
C -1.936 -1.098 1.282
H -2.665 0.616 0.444
H 2.145 2.018 2.719
S -2.913 -0.566 2.701
Cl 0.573 -2.732 -3.516
H 0.326 -4.030 0.127
C 0.347 -2.246 -0.397
C 0.529 0.973 1.774
H -0.941 1.386 -1.833
C -0.965 1.159 1.486

### CC(=O)O/C=C/[C@@H](C=O)C(C)=O, C8H10O4

Rotational constants (GHz): 2.059, 0.358, 0.342

22
CC(=O)O/C=C/[C@@H](C=O)C(C)=O
H 0.154 -1.560 4.424
H 1.055 -1.126 -4.468
C 0.828 -0.063 -4.496
H 0.966 1.139 -0.750
C -0.434 -0.296 0.005
H 0.407 0.854 1.591
C -1.692 0.936 1.724
C -0.290 -1.016 2.414
H -0.505 0.084 4.225
C -0.418 0.150 1.434
H -1.069 -1.132 -0.251
O 0.223 -0.115 -2.231
C 0.292 0.314 -0.925
H 1.166 -0.249 3.770
H -1.859 1.785 1.039
C 1.021 0.525 -3.134
H -0.213 0.044 -4.793
O -2.476 0.671 2.598
O -0.549 -2.144 2.068
O 1.757 1.427 -2.845
C 0.160 -0.670 3.804
H 1.475 0.444 -5.202

### CC(=O)O/C=C\[C@@H](C=O)C(C)=O, C8H10O4

Rotational constants (GHz): 1.910, 0.464, 0.397

22
CC(=O)O/C=C\[C@@H](C=O)C(C)=O
C -0.222 1.251 -3.374
C 0.024 1.786 -1.993
H 0.676 0.733 -3.712
C 0.906 0.519 1.448
C 0.763 1.251 0.348
C 0.063 0.741 -0.871
C -0.090 -2.828 2.471
H 0.184 -3.451 3.315
H -0.449 2.067 -4.052
O 0.387 -0.761 1.464
C 0.578 -1.497 2.602
H 0.523 -0.168 -1.264
H -1.169 -2.684 2.451
H -1.844 0.937 0.263
C -1.389 0.372 -0.568
O -2.011 -0.450 -1.191
H 0.197 -3.300 1.535
H 1.401 0.833 2.352
H 1.140 2.262 0.340
O 1.189 -1.095 3.550
O 0.171 2.961 -1.755
H -1.029 0.519 -3.359

### Cn1ccc(C[C@@H]2C[C@@H]2/C=N\O)n1, C9H13N3O

Rotational constants (GHz): 1.449, 0.463, 0.375

26
Cn1ccc(C[C@@H]2C[C@@H]2/C=N\O)n1
N 1.966 1.870 1.042
C -0.976 -2.235 -2.129
C 0.208 0.559 1.087
C 0.359 -0.097 -1.445
H 0.705 -2.131 -0.723
N -3.200 -0.546 0.395
C -0.056 -1.524 -1.193
H 2.905 3.112 2.395
H -0.465 0.450 -1.910
H -1.382 -1.661 -2.952
C -1.468 -1.870 -0.748
O -2.870 -1.382 1.480
H 4.005 2.186 1.354
C -2.484 -0.816 -0.629
H 1.189 -0.072 -2.152
H 3.110 3.566 0.692
H -3.499 -1.096 2.146
C 3.066 2.734 1.390
H -0.804 -3.278 -2.342
C 0.792 0.600 -0.195
H -1.550 -2.661 -0.020
H -2.700 -0.178 -1.478
N 1.865 1.393 -0.211
C 0.997 1.391 1.851
H -0.660 0.010 1.407
H 0.946 1.675 2.887

### Cn1ccc(C[C@@H]2C[C@H]2/C=N/O)n1, C9H13N3O

Rotational constants (GHz): 2.523, 0.268, 0.255

26
Cn1ccc(C[C@@H]2C[C@H]2/C=N/O)n1
C -1.461 -0.996 -3.131
H 1.240 -1.582 2.234
C -0.301 -0.402 -0.927
N 0.864 1.583 1.388
C 1.075 -0.087 -0.392
N -1.244 -1.225 -4.365
H 0.571 2.629 4.496
H 0.955 0.190 4.317
C -0.432 -1.299 -2.133
C 0.963 0.352 3.253
H -2.083 -1.072 -6.024
H -0.253 -2.523 -0.287
H -1.006 0.417 -0.868
N 0.818 1.587 2.731
H 1.515 0.729 -0.967
H -2.411 -0.571 -2.809
H 1.716 -0.962 -0.518
H -0.210 3.359 3.078
C 0.675 2.838 3.435
H -1.930 -1.876 -0.589
H 0.481 -1.716 -2.534
H 1.549 3.464 3.271
C 1.037 0.305 1.049
C 1.106 -0.516 2.191
O -2.364 -0.853 -5.133
C -0.869 -1.774 -0.764